Torsional profiles of N[C@@H]1C=CC2=CC=C[C@@H]21 (calculated, gas phase, the rest relaxed at each angle, atoms numbered as in the SMILES, hydrogens last, ±0.4 kJ/mol)

H10-N1-C2-C3 angle (degrees),energy (kJ/mol)
0,13
30,7
60,2
90,6
120,9
150,3
180,0
210,7
240,13
270,11
300,9
330,12